A relaxed molecule, calculated positions (Å). Atoms in the order of the SMILES, hydrogens last

atom,x (Å),y (Å),z (Å)
C1,-1.227,1.037,0.239
C2,0.053,0.344,-0.114
C3,0.403,-0.883,0.270
C4,-0.451,-1.767,1.116
F5,-0.643,-1.281,2.354
F6,-1.674,-1.967,0.598
F7,0.114,-2.972,1.255
C8,0.976,1.164,-0.976
O9,2.143,0.503,-1.405
H10,-1.808,0.500,0.981
H11,-1.841,1.163,-0.654
H12,-1.012,2.035,0.625
H13,1.360,-1.298,-0.006
H14,1.310,2.029,-0.402
H15,0.403,1.553,-1.825
H16,1.895,-0.159,-2.055

SMILES: C/C(=C\C(F)(F)F)CO